## Isomers (calculated, gas phase, 298.15 K)

### C8H10O2 (±0.8 kJ/mol)

| isomer | relative enthalpy (kJ/mol) |
| --- | --- |
| C#C/C=C\OCC(=C)OC | 1 |
| C#C/C=C/OCC(=C)OC | 0 |

### C9H14O2S (±0.9 kJ/mol)

| isomer | relative enthalpy (kJ/mol) |
| --- | --- |
| C=C[C@H](OC/C=C\[C@@H]1CO1)SC | 6 |
| C=C[C@H](OC/C=C/[C@H]1CO1)SC | 4 |
| C=C[C@H](OC/C=C\[C@H]1CO1)SC | 3 |
| C=C[C@H](OC/C=C/[C@@H]1CO1)SC | 0 |

### C9H7N3O (±1 kJ/mol)

| isomer | relative enthalpy (kJ/mol) |
| --- | --- |
| O/N=C\c1ccc2cncnc2c1 | 13 |
| O/N=C/c1ccc2cncnc2c1 | 0 |

### C7H10O3S (±0.9 kJ/mol)

| isomer | relative enthalpy (kJ/mol) |
| --- | --- |
| CS/C=C\C(=O)OCC(C)=O | 1 |
| CS/C=C/C(=O)OCC(C)=O | 0 |

### C6H10N2O2S (±0.9 kJ/mol)

| isomer | relative enthalpy (kJ/mol) |
| --- | --- |
| C#CCNC(=O)[C@H](N)[S@@](C)=O | 6 |
| C#CCNC(=O)[C@H](N)[S@](C)=O | 0 |

### C14H25F3N2O2 (±1.3 kJ/mol)

| isomer | relative enthalpy (kJ/mol) |
| --- | --- |
| CO[C@]1(N[C@@H]2CCCCCN2)CCCC[C@@H]1OC(F)(F)F | 23 |
| CO[C@]1(N[C@H]2CCCCCN2)CCCC[C@@H]1OC(F)(F)F | 17 |
| CO[C@]1(N[C@@H]2CCCCCN2)CCCC[C@H]1OC(F)(F)F | 4 |
| CO[C@]1(N[C@H]2CCCCCN2)CCCC[C@H]1OC(F)(F)F | 0 |

### C4H10FN3O2S (±0.9 kJ/mol)

| isomer | relative enthalpy (kJ/mol) |
| --- | --- |
| N[C@]1(F)C[C@@H](S(N)(=O)=O)CN1 | 7 |
| N[C@]1(F)C[C@H](S(N)(=O)=O)CN1 | 0 |

### C8H14F3PS (±2 kJ/mol)

| isomer | relative enthalpy (kJ/mol) |
| --- | --- |
| CS[C@H]1CC[C@]1(P(C)C)C(F)(F)F | 102 |
| CP(C)[C@H]1CC[C@H](C(F)(F)F)CS1 | 0 |